## Bond strengths (calculated, isolated molecules, 298.15 K, ±0.02 eV)

### c1ccc(Oc2cccc3ccccc23)cc1

| bond | radicals formed | bond dissociation enthalpy (eV) |
| --- | --- | --- |
| C-O | [c]1ccccc1 + [O]c1cccc2ccccc12 | 3.251 |
| C-O | [O]c1ccccc1 + [c]1cccc2ccccc12 | 3.539 |
| C-H | [c]1ccc(Oc2cccc3ccccc23)cc1 + [H] | 4.921 |
| C-H | [c]1cccc(Oc2cccc3ccccc23)c1 + [H] | 4.878 |
| C-H | [c]1ccccc1Oc1cccc2ccccc12 + [H] | 4.935 |
| C-H | [c]1ccc2ccccc2c1Oc1ccccc1 + [H] | 4.942 |
| C-H | [c]1cc(Oc2ccccc2)c2ccccc2c1 + [H] | 4.896 |
| C-H | [c]1ccc(Oc2ccccc2)c2ccccc12 + [H] | 4.926 |
| C-H | [c]1cccc2c(Oc3ccccc3)cccc12 + [H] | 4.907 |
| C-H | [c]1ccc2c(Oc3ccccc3)cccc2c1 + [H] | 4.892 |
| C-H | [c]1ccc2cccc(Oc3ccccc3)c2c1 + [H] | 4.894 |
| C-H | [c]1cccc2cccc(Oc3ccccc3)c12 + [H] | 4.924 |

### CCCCOC1CCCC(C=NO)O1

| bond | radicals formed | bond dissociation enthalpy (eV) |
| --- | --- | --- |
| C-C | [CH3] + [CH2]CCOC1CCCC(C=NO)O1 | 3.882 |
| C-C | [CH2]C + [CH2]COC1CCCC(C=NO)O1 | 3.871 |
| C-C | [CH2]CC + [CH2]OC1CCCC(C=NO)O1 | 3.789 |
| C-O | [CH2]CCC + [O]C1CCCC(C=NO)O1 | 3.775 |
| C-O | CCCC[O] + ON=CC1CCC[CH]O1 | 3.967 |
| C-C | CCCCOC1CCC[CH]O1 + [CH]=NO | 4.121 |
| N-O | CCCCOC1CCCC(C=[N])O1 + [OH] | 2.683 |
| C-H | [CH2]CCCOC1CCCC(C=NO)O1 + [H] | 4.372 |
| C-H | C[CH]CCOC1CCCC(C=NO)O1 + [H] | 4.284 |
| C-H | CC[CH]COC1CCCC(C=NO)O1 + [H] | 4.339 |
| C-H | CCC[CH]OC1CCCC(C=NO)O1 + [H] | 4.161 |
| C-H | CCCCO[C]1CCCC(C=NO)O1 + [H] | 4.241 |
| C-H | CCCCOC1[CH]CCC(C=NO)O1 + [H] | 4.399 |
| C-H | CCCCOC1C[CH]CC(C=NO)O1 + [H] | 4.323 |
| C-H | CCCCOC1CC[CH]C(C=NO)O1 + [H] | 4.366 |
| C-H | CCCCOC1CCC[C](C=NO)O1 + [H] | 3.595 |
| C-H | CCCCOC1CCCC([C]=NO)O1 + [H] | 4.595 |
| O-H | CCCCOC1CCCC(C=N[O])O1 + [H] | 3.675 |

### C=C(C)c1ccc(N(C)C)cc1

| bond | radicals formed | bond dissociation enthalpy (eV) |
| --- | --- | --- |
| C-C | C=[C]c1ccc(N(C)C)cc1 + [CH3] | 4.039 |
| C-C | C=[C]C + CN(C)c1cc[c]cc1 | 4.940 |
| C-N | C=C(C)c1cc[c]cc1 + C[N]C | 4.113 |
| C-N | C=C(C)c1ccc([N]C)cc1 + [CH3] | 2.967 |
| C-H | [CH]=C(C)c1ccc(N(C)C)cc1 + [H] | 4.833 |
| C-H | [CH2]C(=C)c1ccc(N(C)C)cc1 + [H] | 3.827 |
| C-H | C=C(C)c1[c]cc(N(C)C)cc1 + [H] | 4.821 |
| C-H | C=C(C)c1c[c]c(N(C)C)cc1 + [H] | 4.811 |
| C-H | [CH2]N(C)c1ccc(C(=C)C)cc1 + [H] | 3.896 |

### C=C(C)c1ccc(-c2ccc(N)cc2)[nH]1

| bond | radicals formed | bond dissociation enthalpy (eV) |
| --- | --- | --- |
| C-C | C=[C]c1ccc(-c2ccc(N)cc2)[nH]1 + [CH3] | 4.080 |
| C-C | C=[C]C + Nc1ccc(-c2cc[c][nH]2)cc1 | 5.344 |
| C-C | C=C(C)c1cc[c][nH]1 + Nc1cc[c]cc1 | 5.526 |
| C-N | C=C(C)c1ccc(-c2cc[c]cc2)[nH]1 + [NH2] | 4.522 |
| C-H | [CH]=C(C)c1ccc(-c2ccc(N)cc2)[nH]1 + [H] | 4.829 |
| C-H | [CH2]C(=C)c1ccc(-c2ccc(N)cc2)[nH]1 + [H] | 3.899 |
| C-H | C=C(C)c1[c]cc(-c2ccc(N)cc2)[nH]1 + [H] | 5.156 |
| C-H | C=C(C)c1c[c]c(-c2ccc(N)cc2)[nH]1 + [H] | 5.169 |
| C-H | C=C(C)c1ccc(-c2[c]cc(N)cc2)[nH]1 + [H] | 4.832 |
| C-H | C=C(C)c1ccc(-c2c[c]c(N)cc2)[nH]1 + [H] | 4.904 |
| N-H | C=C(C)c1ccc(-c2ccc([NH])cc2)[nH]1 + [H] | 3.795 |
| N-H | C=C(C)C1=CC=C(c2ccc(N)cc2)[N]1 + [H] | 3.550 |

### COc1ccccc1

| bond | radicals formed | bond dissociation enthalpy (eV) |
| --- | --- | --- |
| C-O | [CH3] + [O]c1ccccc1 | 2.818 |
| C-O | C[O] + [c]1ccccc1 | 4.407 |
| C-H | [CH2]Oc1ccccc1 + [H] | 4.229 |
| C-H | COc1[c]cccc1 + [H] | 4.879 |
| C-H | COc1c[c]ccc1 + [H] | 4.872 |
| C-H | COc1cc[c]cc1 + [H] | 4.929 |

### CC(=O)NCC(=O)CCN

| bond | radicals formed | bond dissociation enthalpy (eV) |
| --- | --- | --- |
| C-C | [CH3] + NCCC(=O)CN[C]=O | 3.863 |
| C-N | C[C]=O + [NH]CC(=O)CCN | 4.221 |
| C-N | CC([NH])=O + [CH2]C(=O)CCN | 3.956 |
| C-C | [CH2]NC(C)=O + NCC[C]=O | 3.437 |
| C-C | CC(=O)NC[C]=O + [CH2]CN | 3.826 |
| C-C | [CH2]C(=O)CNC(C)=O + [CH2]N | 3.378 |
| C-N | [CH2]CC(=O)CNC(C)=O + [NH2] | 3.767 |
| C-H | [CH2]C(=O)NCC(=O)CCN + [H] | 4.271 |
| N-H | CC(=O)[N]CC(=O)CCN + [H] | 4.812 |
| C-H | CC(=O)N[CH]C(=O)CCN + [H] | 3.533 |
| C-H | CC(=O)NCC(=O)[CH]CN + [H] | 4.040 |
| C-H | CC(=O)NCC(=O)C[CH]N + [H] | 3.967 |
| N-H | CC(=O)NCC(=O)CC[NH] + [H] | 4.368 |